## Bond dissociation enthalpies (calculated, isolated molecules, 298.15 K, from a machine-learned potential, ±0.4 kcal/mol)

### O=C(O)CN1CC1

bond: radicals formed, bond dissociation enthalpy (kcal/mol)
C-N: [CH2]C(=O)O + C1C[N]1, 74.0
C-H: O=C(O)[CH]N1CC1 + [H], 86.1
C-C: O=[C]O + [CH2]N1CC1, 87.3
C-H: O=C(O)CN1[CH]C1 + [H], 105.6
C-O: O=[C]CN1CC1 + [OH], 109.9
O-H: [O]C(=O)CN1CC1 + [H], 110.8

### C=CCC=NCN(C)C

C-N: C=CCC=[N] + [CH2]N(C)C, 68.9
C-N: [CH2]N=CCC=C + C[N]C, 69.9
C-C: [CH2]C=C + [CH]=NCN(C)C, 74.8
C-H: C=CCC=N[CH]N(C)C + [H], 77.5
C-H: C=C[CH]C=NCN(C)C + [H], 79.8
C-N: C=CCC=NC[N]C + [CH3], 80.9
C-C: [CH]=C + [CH2]C=NCN(C)C, 89.2
C-H: [CH2]N(C)CN=CCC=C + [H], 92.7
C-H: C=CC[C]=NCN(C)C + [H], 97.0
C-H: C=[C]CC=NCN(C)C + [H], 108.0
C-H: [CH]=CCC=NCN(C)C + [H], 111.2

### COCC(O)CCl

C-C: [CH2]OC + O[CH]CCl, 83.3
C-O: [CH3] + [O]CC(O)CCl, 84.7
C-Cl: [CH2]C(O)COC + [Cl], 85.4
C-C: COC[CH]O + [CH2]Cl, 85.7
C-O: C[O] + [CH2]C(O)CCl, 86.8
C-H: COC[C](O)CCl + [H], 95.2
C-O: COC[CH]CCl + [OH], 96.3
C-H: CO[CH]C(O)CCl + [H], 96.7
C-H: [CH2]OCC(O)CCl + [H], 97.0
C-H: COCC(O)[CH]Cl + [H], 99.2
O-H: COCC([O])CCl + [H], 107.0